## Vibrations, computed (gas phase, harmonic)

### CC(C)(Cl)CC(N)=O, C5H10ClNO

Frequencies (harmonic, cm-1): 32, 107, 169, 254, 264, 280, 294, 353, 368, 406, 410, 459, 540, 582, 595, 728, 860, 890, 926, 960, 1004, 1040, 1099, 1156, 1200, 1244, 1275, 1340, 1401, 1412, 1429, 1472, 1484, 1492, 1500, 1514, 1635, 1766, 3041, 3046, 3063, 3119, 3123, 3128, 3138, 3142, 3585, 3719
Zero-point energy: 4.094 eV
Entropy at 298.15 K (vibrations below 60 cm^-1 counted as 60): 392.9 J/(mol K)
Rotational constants (GHz): 2.459, 1.276, 1.042

### C#Cc1cc2ncnnc2nn1, C7H3N5

Frequencies (harmonic, cm-1): 78, 129, 159, 214, 349, 385, 417, 419, 480, 516, 580, 588, 618, 666, 677, 714, 730, 797, 842, 921, 947, 973, 981, 1007, 1112, 1152, 1260, 1292, 1343, 1361, 1387, 1481, 1550, 1590, 1625, 2179, 3213, 3218, 3459
Zero-point energy: 2.567 eV
Entropy at 298.15 K (vibrations below 60 cm^-1 counted as 60): 384.3 J/(mol K)
Rotational constants (GHz): 3.014, 0.645, 0.531

### O=CCC(O)(O)c1ccncc1, C8H9NO3

Frequencies (harmonic, cm-1): 39, 81, 100, 112, 203, 248, 262, 311, 353, 375, 387, 460, 494, 570, 579, 676, 680, 694, 750, 763, 835, 866, 897, 929, 970, 988, 1008, 1008, 1010, 1090, 1098, 1120, 1141, 1231, 1246, 1253, 1273, 1342, 1356, 1374, 1427, 1439, 1443, 1469, 1531, 1611, 1648, 1769, 2961, 3050, 3106, 3174, 3176, 3207, 3224, 3684, 3816
Zero-point energy: 4.457 eV
Entropy at 298.15 K (vibrations below 60 cm^-1 counted as 60): 428.5 J/(mol K)
Rotational constants (GHz): 2.433, 0.547, 0.514

### O=C(N[C@]12CCCC[C@H]1CCC2)c1ccncn1, C14H19N3O

Frequencies (harmonic, cm-1): 31, 40, 71, 89, 106, 156, 164, 185, 194, 231, 290, 318, 335, 364, 371, 409, 456, 473, 475, 507, 588, 598, 607, 651, 672, 701, 720, 754, 796, 806, 818, 842, 864, 889, 897, 901, 933, 937, 952, 986, 1010, 1018, 1025, 1038, 1047, 1056, 1060, 1076, 1080, 1108, 1157, 1166, 1171, 1186, 1196, 1207, 1219, 1243, 1265, 1275, 1289, 1304, 1313, 1323, 1328, 1335, 1336, 1363, 1373, 1376, 1388, 1396, 1405, 1421, 1489, 1492, 1493, 1497, 1499, 1502, 1511, 1525, 1566, 1602, 1634, 1741, 3003, 3017, 3024, 3031, 3037, 3048, 3058, 3064, 3068, 3078, 3083, 3095, 3099, 3114, 3128, 3184, 3194, 3232, 3578
Zero-point energy: 8.705 eV
Entropy at 298.15 K (vibrations below 60 cm^-1 counted as 60): 516.5 J/(mol K)
Rotational constants (GHz): 0.882, 0.242, 0.224

### O=C(N[C@]12CCCC[C@@H]1CCC2)c1ccncn1, C14H19N3O

Frequencies (harmonic, cm-1): 31, 40, 75, 84, 106, 159, 175, 184, 207, 244, 295, 320, 352, 363, 376, 437, 456, 470, 477, 490, 533, 601, 610, 654, 670, 707, 723, 760, 789, 818, 831, 856, 862, 890, 890, 910, 917, 942, 953, 987, 990, 1011, 1022, 1025, 1034, 1076, 1080, 1083, 1106, 1122, 1128, 1166, 1174, 1181, 1200, 1214, 1218, 1238, 1248, 1268, 1291, 1296, 1300, 1322, 1328, 1334, 1340, 1355, 1374, 1376, 1379, 1388, 1408, 1421, 1488, 1492, 1494, 1497, 1499, 1504, 1508, 1522, 1564, 1602, 1633, 1739, 3003, 3017, 3022, 3031, 3035, 3043, 3053, 3069, 3070, 3078, 3084, 3093, 3107, 3113, 3132, 3184, 3194, 3232, 3584
Zero-point energy: 8.705 eV
Entropy at 298.15 K (vibrations below 60 cm^-1 counted as 60): 514.2 J/(mol K)
Rotational constants (GHz): 0.745, 0.267, 0.260

### CC(=O)/C=C/[C@H]1C[C@H]1c1cccs1, C11H12OS

Frequencies (harmonic, cm-1): 29, 35, 45, 104, 126, 150, 164, 188, 258, 319, 327, 398, 445, 496, 515, 557, 572, 581, 651, 696, 711, 760, 820, 831, 842, 857, 864, 871, 915, 924, 991, 1005, 1011, 1048, 1054, 1072, 1079, 1100, 1130, 1156, 1184, 1226, 1263, 1274, 1289, 1328, 1385, 1393, 1397, 1413, 1480, 1486, 1488, 1496, 1584, 1692, 1732, 3046, 3117, 3149, 3159, 3161, 3164, 3173, 3181, 3210, 3225, 3243, 3254
Zero-point energy: 5.449 eV
Entropy at 298.15 K (vibrations below 60 cm^-1 counted as 60): 473.9 J/(mol K)
Rotational constants (GHz): 1.049, 0.429, 0.356